Calculated proton affinities (gas phase, 298.15 K, ±0.5 kcal/mol)

**CC(=O)CC(O)c1ccncc1**

ion formed	atom	proton affinity (kcal/mol)
CC(=O)CC(O)c1cc[nH+]cc1	N	227.6
CC(=[OH+])CC(O)c1ccncc1	O	204.7

**N#CCC(CN)c1ccc([N+](=O)[O-])cc1**

ion formed	atom	proton affinity (kcal/mol)
N#CCC(C[NH3+])c1ccc([N+](=O)[O-])cc1	N	215.3
[NH+]#CCC(CN)c1ccc([N+](=O)[O-])cc1	N	192.2

**NC(=O)C1OCOO1**

ion formed	atom	proton affinity (kcal/mol)
NC(=[OH+])C1OCOO1	O	205.7